**Conformers (calculated, gas phase, atoms numbered as in the SMILES, hydrogens last, machine-learned potential, ±0.4 kJ/mol)**

CO/C(COC(F)(F)F)=N/CCC#N

conformer: shape | relative energy (kJ/mol)
- 1: C1-O2-C3-C4 179°; O2-C3-C4-O5 112°; C3-C4-O5-C6 175°; C4-O5-C6-F7 58°; C3-N10-C11-C12 -110° | 0.00
- 2: C1-O2-C3-C4 -179°; O2-C3-C4-O5 -121°; C3-C4-O5-C6 179°; C4-O5-C6-F7 178°; C3-N10-C11-C12 -107° | 4.01
- 3: C1-O2-C3-C4 -179°; O2-C3-C4-O5 -127°; C3-C4-O5-C6 84°; C4-O5-C6-F7 62°; C3-N10-C11-C12 -109° | 4.67
- 4: C1-O2-C3-C4 -180°; O2-C3-C4-O5 -118°; C3-C4-O5-C6 -170°; C4-O5-C6-F7 -177°; C3-N10-C11-C12 -107° | 5.64

CO/C(COC(F)(F)F)=N\CCC#N

- 1: C1-O2-C3-C4 30°; O2-C3-C4-O5 57°; C3-C4-O5-C6 -173°; C4-O5-C6-F7 -58°; C3-N10-C11-C12 98° | 0.00
- 2: C1-O2-C3-C4 31°; O2-C3-C4-O5 49°; C3-C4-O5-C6 75°; C4-O5-C6-F7 57°; C3-N10-C11-C12 99° | 0.42
- 3: C1-O2-C3-C4 -2°; O2-C3-C4-O5 -65°; C3-C4-O5-C6 168°; C4-O5-C6-F7 57°; C3-N10-C11-C12 -178° | 5.55
- 4: C1-O2-C3-C4 15°; O2-C3-C4-O5 64°; C3-C4-O5-C6 -169°; C4-O5-C6-F7 64°; C3-N10-C11-C12 159° | 5.61

CO/C(COC(F)(F)F)=N/CCC(C)=O

- 1: C1-O2-C3-C4 179°; O2-C3-C4-O5 122°; C3-C4-O5-C6 -82°; C4-O5-C6-F7 -62°; C3-N10-C11-C12 -123° | 0.00
- 2: C1-O2-C3-C4 179°; O2-C3-C4-O5 118°; C3-C4-O5-C6 179°; C4-O5-C6-F7 -60°; C3-N10-C11-C12 106° | 7.70
- 3: C1-O2-C3-C4 179°; O2-C3-C4-O5 125°; C3-C4-O5-C6 -83°; C4-O5-C6-F7 178°; C3-N10-C11-C12 107° | 8.20